**Bond lengths and angles, computed (isolated molecules, atoms numbered as in the SMILES, hydrogens last)**

C[Si](C)(C)[C@H]1NC(=O)[C@@H]1c1ccc(Cl)cc1:

bond: length (Å)
C1-Si2: 1.865
Si2-C3: 1.867
Si2-C4: 1.866
Si2-C5: 1.888
C5-N6: 1.481
N6-C7: 1.367
C7=O8: 1.202
C7-C9: 1.548
C9-C10: 1.496
C10:C11: 1.397
C11:C12: 1.387
C12:C13: 1.390
C13-Cl14: 1.731
C13:C15: 1.386
C15:C16: 1.391
C9-C5: 1.566
C16:C10: 1.392

angle: value (degrees)
C1-Si2-C3: 110.8
C1-Si2-C4: 111.1
C1-Si2-C5: 107.5
C3-Si2-C4: 110.0
C3-Si2-C5: 108.6
C4-Si2-C5: 108.7
Si2-C5-N6: 116.4
Si2-C5-C9: 116.5
N6-C5-C9: 86.9
C5-N6-C7: 95.7
N6-C7-O8: 133.0
N6-C7-C9: 91.7
O8-C7-C9: 135.3
C7-C9-C10: 116.7

O=C(O)[C@H]1CCC=C1B(O)O:

bond: length (Å)
O1=C2: 1.200
C2-O3: 1.363
C2-C4: 1.507
C4-C5: 1.536
C5-C6: 1.536
C6-C7: 1.501
C7=C8: 1.341
C8-B9: 1.561
B9-O10: 1.364
B9-O11: 1.362
C8-C4: 1.533

angle: value (degrees)
O1-C2-O3: 121.6
O1-C2-C4: 126.9
O3-C2-C4: 111.5
C2-C4-C5: 111.9
C2-C4-C8: 109.4
C5-C4-C8: 103.7
C4-C5-C6: 105.3
C5-C6-C7: 102.6
C6-C7-C8: 113.6
C7-C8-B9: 124.4
C7-C8-C4: 109.0
B9-C8-C4: 126.6
C8-B9-O10: 117.8
C8-B9-O11: 123.8

CS[C@H]1CNc2nc[nH]c2[C@H](SC)C1:

bond: length (Å)
C1-S2: 1.800
S2-C3: 1.816
C3-C4: 1.533
C4-N5: 1.459
N5-C6: 1.397
C6:N7: 1.370
N7:C8: 1.317
C8:N9: 1.353
N9:C10: 1.382
C10-C11: 1.492
C11-S12: 1.823
S12-C13: 1.803
C11-C14: 1.529
C14-C3: 1.531
C10:C6: 1.373

angle: value (degrees)
C1-S2-C3: 100.3
S2-C3-C4: 105.6
S2-C3-C14: 113.0
C4-C3-C14: 114.8
C3-C4-N5: 112.2
C4-N5-C6: 113.2
N5-C6-N7: 122.0
N5-C6-C10: 126.6
N7-C6-C10: 111.4
C6-N7-C8: 104.8
N7-C8-N9: 112.0
C8-N9-C10: 107.6
N9-C10-C11: 125.0
N9-C10-C6: 104.2

CC(=O)NC[C@H](C)c1ccn(C(F)(F)F)c1:

bond: length (Å)
C1-C2: 1.509
C2=O3: 1.220
C2-N4: 1.360
N4-C5: 1.447
C5-C6: 1.533
C6-C7: 1.525
C6-C8: 1.497
C8:C9: 1.434
C9:C10: 1.365
C10:N11: 1.381
N11-C12: 1.406
C12-F13: 1.328
C12-F14: 1.328
C12-F15: 1.336
N11:C16: 1.385
C16:C8: 1.366

angle: value (degrees)
C1-C2-O3: 122.0
C1-C2-N4: 115.8
O3-C2-N4: 122.2
C2-N4-C5: 120.6
N4-C5-C6: 113.3
C5-C6-C7: 109.7
C5-C6-C8: 110.7
C7-C6-C8: 111.9
C6-C8-C9: 126.9
C6-C8-C16: 126.1
C9-C8-C16: 106.9
C8-C9-C10: 108.1
C9-C10-N11: 107.6
C10-N11-C12: 124.7

O=[N+]([O-])c1ccc(/C=C/C[SiH3])cc1:

bond: length (Å)
O1=N2: 1.223
N2-O3: 1.223
N2-C4: 1.465
C4:C5: 1.388
C5:C6: 1.384
C6:C7: 1.402
C7-C8: 1.466
C8=C9: 1.340
C9-C10: 1.492
C10-Si11: 1.882
C7:C12: 1.399
C12:C13: 1.387
C13:C4: 1.385

angle: value (degrees)
O1-N2-O3: 124.7
O1-N2-C4: 117.7
O3-N2-C4: 117.6
N2-C4-C5: 119.0
N2-C4-C13: 119.0
C5-C4-C13: 122.0
C4-C5-C6: 118.8
C5-C6-C7: 121.1
C6-C7-C8: 122.8
C6-C7-C12: 118.4
C8-C7-C12: 118.8
C7-C8-C9: 125.9
C8-C9-C10: 124.4
C9-C10-Si11: 111.0

O=[N+]([O-])c1ccc(/C=C\C[SiH3])cc1:

bond: length (Å)
O1=N2: 1.222
N2-O3: 1.222
N2-C4: 1.467
C4:C5: 1.386
C5:C6: 1.387
C6:C7: 1.399
C7-C8: 1.475
C8=C9: 1.340
C9-C10: 1.494
C10-Si11: 1.882
C7:C12: 1.399
C12:C13: 1.388
C13:C4: 1.386

angle: value (degrees)
O1-N2-O3: 124.7
O1-N2-C4: 117.6
O3-N2-C4: 117.6
N2-C4-C5: 118.9
N2-C4-C13: 118.9
C5-C4-C13: 122.2
C4-C5-C6: 118.4
C5-C6-C7: 121.1
C6-C7-C8: 119.5
C6-C7-C12: 118.7
C8-C7-C12: 121.8
C7-C8-C9: 126.1
C8-C9-C10: 127.3
C9-C10-Si11: 109.7